Enthalpies of homolysis (computed, isolated molecules, 298.15 K, ±0.5 kcal/mol)

C1CC2CNCC2S1:

{"bond": "C-H", "radicals_formed": "C1C[C]2CNCC2S1 + [H]", "enthalpy_of_homolysis_kcal_per_mol": 99.3}
{"bond": "C-H", "radicals_formed": "[CH]1CSC2CNCC12 + [H]", "enthalpy_of_homolysis_kcal_per_mol": 98.8}
{"bond": "C-H", "radicals_formed": "C1CC2CNC[C]2S1 + [H]", "enthalpy_of_homolysis_kcal_per_mol": 93.9}
{"bond": "N-H", "radicals_formed": "C1CC2C[N]CC2S1 + [H]", "enthalpy_of_homolysis_kcal_per_mol": 93.9}
{"bond": "C-H", "radicals_formed": "[CH]1NCC2SCCC12 + [H]", "enthalpy_of_homolysis_kcal_per_mol": 92.0}
{"bond": "C-H", "radicals_formed": "[CH]1CC2CNCC2S1 + [H]", "enthalpy_of_homolysis_kcal_per_mol": 91.8}
{"bond": "C-H", "radicals_formed": "[CH]1NCC2CCSC12 + [H]", "enthalpy_of_homolysis_kcal_per_mol": 91.1}

C1CC2CNCNC2C1:

{"bond": "C-H", "radicals_formed": "[CH]1CCC2CNCNC12 + [H]", "enthalpy_of_homolysis_kcal_per_mol": 98.4}
{"bond": "C-H", "radicals_formed": "C1C[C]2CNCNC2C1 + [H]", "enthalpy_of_homolysis_kcal_per_mol": 97.3}
{"bond": "N-H", "radicals_formed": "C1CC2CNC[N]C2C1 + [H]", "enthalpy_of_homolysis_kcal_per_mol": 96.9}
{"bond": "C-H", "radicals_formed": "[CH]1CCC2NCNCC12 + [H]", "enthalpy_of_homolysis_kcal_per_mol": 96.7}
{"bond": "N-H", "radicals_formed": "C1CC2C[N]CNC2C1 + [H]", "enthalpy_of_homolysis_kcal_per_mol": 96.7}
{"bond": "C-H", "radicals_formed": "[CH]1CC2CNCNC2C1 + [H]", "enthalpy_of_homolysis_kcal_per_mol": 96.4}
{"bond": "C-H", "radicals_formed": "[CH]1NCNC2CCCC12 + [H]", "enthalpy_of_homolysis_kcal_per_mol": 92.5}
{"bond": "C-H", "radicals_formed": "C1C[C]2NCNCC2C1 + [H]", "enthalpy_of_homolysis_kcal_per_mol": 91.3}
{"bond": "C-H", "radicals_formed": "[CH]1NCC2CCCC2N1 + [H]", "enthalpy_of_homolysis_kcal_per_mol": 90.7}

C1CC2CNCNC2N1:

{"bond": "C-H", "radicals_formed": "C1C[C]2CNCNC2N1 + [H]", "enthalpy_of_homolysis_kcal_per_mol": 97.9}
{"bond": "C-H", "radicals_formed": "[CH]1CNC2NCNCC12 + [H]", "enthalpy_of_homolysis_kcal_per_mol": 97.6}
{"bond": "N-H", "radicals_formed": "C1CC2C[N]CNC2N1 + [H]", "enthalpy_of_homolysis_kcal_per_mol": 96.0}
{"bond": "C-H", "radicals_formed": "[CH]1NCNC2NCCC12 + [H]", "enthalpy_of_homolysis_kcal_per_mol": 95.3}
{"bond": "N-H", "radicals_formed": "C1[N]C2NCCC2CN1 + [H]", "enthalpy_of_homolysis_kcal_per_mol": 94.9}
{"bond": "N-H", "radicals_formed": "C1CC2CNCNC2[N]1 + [H]", "enthalpy_of_homolysis_kcal_per_mol": 94.7}
{"bond": "C-H", "radicals_formed": "C1CC2CNCN[C]2N1 + [H]", "enthalpy_of_homolysis_kcal_per_mol": 90.8}
{"bond": "C-H", "radicals_formed": "[CH]1CC2CNCNC2N1 + [H]", "enthalpy_of_homolysis_kcal_per_mol": 90.5}
{"bond": "C-H", "radicals_formed": "[CH]1NCC2CCNC2N1 + [H]", "enthalpy_of_homolysis_kcal_per_mol": 90.4}

C1CC2CNCOC2C1:

{"bond": "C-H", "radicals_formed": "[CH]1CCC2CNCOC12 + [H]", "enthalpy_of_homolysis_kcal_per_mol": 98.8}
{"bond": "C-H", "radicals_formed": "[CH]1CC2CNCOC2C1 + [H]", "enthalpy_of_homolysis_kcal_per_mol": 96.6}
{"bond": "C-H", "radicals_formed": "C1C[C]2CNCOC2C1 + [H]", "enthalpy_of_homolysis_kcal_per_mol": 95.6}
{"bond": "C-H", "radicals_formed": "[CH]1NCC2CCCC2O1 + [H]", "enthalpy_of_homolysis_kcal_per_mol": 94.9}
{"bond": "N-H", "radicals_formed": "C1CC2C[N]COC2C1 + [H]", "enthalpy_of_homolysis_kcal_per_mol": 94.2}
{"bond": "C-H", "radicals_formed": "[CH]1CCC2OCNCC12 + [H]", "enthalpy_of_homolysis_kcal_per_mol": 94.1}
{"bond": "C-H", "radicals_formed": "C1C[C]2OCNCC2C1 + [H]", "enthalpy_of_homolysis_kcal_per_mol": 93.0}
{"bond": "C-H", "radicals_formed": "[CH]1NCOC2CCCC12 + [H]", "enthalpy_of_homolysis_kcal_per_mol": 92.5}